Proton affinities, calculated (isolated molecules, 298.15 K, from a machine-learned potential, ±2 kJ/mol)

CC(=O)N1CCN(C(C)=O)CC1:

| ion formed | atom | proton affinity (kJ/mol) |
| --- | --- | --- |
| CC(=O)N1CCN(C(C)=[OH+])CC1 | O | 904 |

CC(=O)N1CCN(C(C)C)CC1:

| ion formed | atom | proton affinity (kJ/mol) |
| --- | --- | --- |
| CC(=O)N1CC[NH+](C(C)C)CC1 | N | 959 |
| CC(=[OH+])N1CCN(C(C)C)CC1 | O | 929 |

CC(=O)N1CCN(C)CC1:

| ion formed | atom | proton affinity (kJ/mol) |
| --- | --- | --- |
| CC(=O)N1CC[NH+](C)CC1 | N | 939 |
| CC(=[OH+])N1CCN(C)CC1 | O | 923 |

CC(=O)N1CCN(C2CC2)CC1:

| ion formed | atom | proton affinity (kJ/mol) |
| --- | --- | --- |
| CC(=O)N1CC[NH+](C2CC2)CC1 | N | 939 |
| CC(=[OH+])N1CCN(C2CC2)CC1 | O | 925 |

CC(=O)N1CCN(CN)CC1:

| ion formed | atom | proton affinity (kJ/mol) |
| --- | --- | --- |
| CC(=O)N1CC[NH+](CN)CC1 | N | 956 |
| CC(=O)N1CCN(C[NH3+])CC1 | N | 931 |
| CC(=[OH+])N1CCN(CN)CC1 | O | 930 |

CC(=O)N1CCN(Cc2ccccc2)CC1:

| ion formed | atom | proton affinity (kJ/mol) |
| --- | --- | --- |
| CC(=O)N1CC[NH+](Cc2ccccc2)CC1 | N | 956 |
| CC(=[OH+])N1CCN(Cc2ccccc2)CC1 | O | 927 |